## Computed proton affinities (isolated molecules, 298.15 K, ±0.5 kcal/mol)

### O=CC1CCCCC1Cl

ion formed         atom  proton affinity (kcal/mol)
[OH+]=CC1CCCCC1Cl  O     195.4

### O=CC1CCCCC1F

ion formed        atom  proton affinity (kcal/mol)
[OH+]=CC1CCCCC1F  O     195.7

### O=[N+]([O-])C1CCCCC1S

ion formed                  atom  proton affinity (kcal/mol)
O=[N+]([O-])C1CCCCC1[SH2+]  S     189.9